# Geometry (calculated, isolated molecules, Å, at the energy minimum)

22
C7H11NO3
O -2.4336 -2.5857 0.1168
H 3.6110 0.3692 -0.8729
H 1.0048 1.8634 -0.1180
C -1.2767 -2.2991 0.3484
N -0.7098 -1.0870 0.1104
H 0.6536 -0.0957 1.3483
C 0.6569 -0.8006 0.5126
H -0.5601 -3.0187 0.7684
O -1.6036 0.9304 1.8238
O -2.5926 2.0044 0.1198
H 1.0833 -1.7367 0.8751
C -1.8946 0.9879 0.6601
H -2.4669 -0.4772 -0.7591
H -2.8077 2.6061 0.8436
H -1.0600 0.4845 -1.2269
C 2.7452 0.4990 -0.2436
C 1.5675 1.2442 -0.8027
H 2.9598 0.6227 0.8079
C -1.5410 -0.0319 -0.3971
C 1.4939 -0.2464 -0.6062
H 1.5335 -0.8570 -1.4984
H 1.6372 1.6239 -1.8103
SMILES: O=CN(CC(=O)O)CC1CC1

41
C11H19ClF2N2O4S2
C 1.7593 -2.5567 3.7290
C -0.2532 3.1888 -1.2931
H -0.3652 5.2340 -1.8429
C 0.7116 -1.5050 -0.1534
H -1.1549 0.4276 -2.8424
O 3.2198 -1.9559 1.6559
H 0.2320 -2.2831 -2.5969
H 1.6265 0.3436 1.6645
H 1.9220 -1.5529 4.1042
C -0.3023 0.6097 2.4240
O 1.6547 -3.8789 1.4904
H -0.3685 4.1082 -3.1952
C -0.7863 1.1907 -0.0274
C -0.3756 -0.3051 -3.0397
S 1.9568 -2.5602 1.9752
O -1.8343 -2.1590 -2.7618
H 0.2289 0.9176 -0.3024
H 2.5173 -3.2429 4.0997
H 1.3291 -0.6872 -0.5215
H -0.2724 -1.8887 1.7417
C -0.7222 1.6784 1.4150
O 0.9074 3.1152 -0.9305
S -1.8453 -0.2713 -0.1941
H -1.8051 -2.2491 -3.7178
H -1.1405 -0.0658 2.5846
C -0.6692 -1.5290 -0.8068
F -0.3399 -0.5449 -4.3821
C -0.6021 -1.6233 -2.3304
H -0.0368 2.5250 1.4383
H 0.7671 -2.9245 3.9755
Cl -2.3140 2.3256 1.9258
N -1.1729 2.2383 -0.9426
H -2.1524 2.4405 -1.0447
H -0.1029 1.1142 3.3707
H -1.1630 -2.4537 -0.4990
F 0.8252 0.2237 -2.6956
C -0.7580 4.2843 -2.1939
C 0.6596 -1.4479 1.3825
H 1.2123 -2.4253 -0.4631
N 0.8511 -0.1827 2.0409
H -1.8437 4.3276 -2.2405
SMILES: CC(=O)N[C@@H]1S[C@@H]([C@@H](O)C(F)F)C[C@@H](S(C)(=O)=O)NC[C@@H]1Cl

41
C11H19ClF2N2O4S2
Cl 1.1530 2.0511 2.7609
C 0.7162 -0.3037 1.4803
H -0.0049 -1.0553 1.1573
N 1.5927 -0.9374 2.4345
H -0.4179 2.1716 -1.7882
C -2.8168 3.7873 -1.4122
H -1.3848 -0.1544 -2.1362
N -0.7682 2.2451 0.2421
H -2.1586 4.2118 -2.1652
C 2.0185 -2.2127 2.2597
H -0.4565 0.3979 3.1071
F 0.1940 -3.4963 -3.2317
H 0.1883 2.5600 0.3054
H 1.3712 -1.9556 -3.6694
H -1.9238 0.7836 1.1869
C -1.1562 1.5152 1.4371
C -1.0218 1.6438 -1.0469
H -0.1101 -2.3527 -1.0505
F -0.5698 -1.4994 -3.6415
C 0.4729 -2.1813 -3.0953
H -2.5419 4.1054 -0.4129
C 3.0517 -2.7030 3.2352
H 3.0838 -2.1080 4.1448
H 4.0264 -2.6630 2.7506
C 0.6777 -1.8519 -1.6238
H -1.6192 2.2067 2.1428
C -0.8503 0.1357 -1.2327
S 1.6657 0.2206 0.0048
O -3.5816 1.4824 -0.4770
H 2.0870 -0.3387 3.0757
C -0.0345 0.8155 2.1931
H 2.8376 -3.7394 3.4768
S -2.7335 2.0268 -1.5040
C 0.5992 -0.3245 -1.3672
H -3.8528 4.0325 -1.6343
H -1.3373 -0.3953 -0.4134
O -2.9316 1.6354 -2.8705
H 1.0625 0.1920 -2.2141
O 1.5818 -2.9181 1.3595
H 1.9591 -2.6244 -0.4128
O 1.9330 -2.4053 -1.3548
SMILES: CC(=O)N[C@@H]1S[C@@H]([C@H](O)C(F)F)C[C@@H](S(C)(=O)=O)NC[C@@H]1Cl

41
C11H19ClF2N2O4S2
H -4.4793 -1.8226 -2.3983
C -3.8743 -1.3233 -1.6444
C 0.5892 2.1491 -1.6646
C 2.9800 1.2613 1.0527
F -1.7830 -2.3161 2.6826
H -1.2746 -1.8229 0.2642
S -2.2700 -1.1674 -2.3636
H -1.6565 0.7964 -1.2403
H -0.3835 2.6332 -1.6524
O 0.7119 0.0687 3.2926
H 4.8583 0.4998 1.6795
H -3.8146 -1.9275 -0.7443
H -4.2721 -0.3321 -1.4420
H -0.0596 1.0013 -3.3570
C -0.4485 -0.3683 2.6246
S -0.3267 1.7296 0.9610
Cl 1.6514 3.2743 -2.5730
H 0.2865 -1.1640 -2.0732
H 1.5589 0.6074 -2.7854
N 2.1852 1.1754 -0.0645
H 1.3877 3.0465 0.1085
O -1.6794 -2.4758 -2.4413
H -1.3497 0.0950 3.0439
H 4.1539 -0.4083 0.3200
H 2.1172 0.2856 -0.5311
C 1.0753 2.0561 -0.2162
H 3.4896 -0.5779 1.9561
C -0.5326 -1.8490 2.9463
H 0.6283 -0.4335 0.8100
O 2.8816 2.1877 1.8337
C 3.9385 0.1183 1.2472
H 0.8904 0.9788 3.0194
C -1.2849 -0.2259 -1.1803
C -0.3507 -0.0816 1.1240
F 0.3301 -2.5622 2.1787
C 0.5454 0.8418 -2.4610
O -2.3828 -0.3710 -3.5526
C -1.4155 -0.7408 0.2489
H -0.2992 -2.0412 3.9909
H -2.4128 -0.5236 0.6353
N 0.0913 -0.2712 -1.6344
SMILES: CC(=O)N[C@@H]1S[C@@H]([C@H](O)C(F)F)C[C@H](S(C)(=O)=O)NC[C@@H]1Cl

22
C7H10F3NO
H 1.7341 2.4770 1.4459
H 1.5934 -1.3021 0.8089
H 0.3969 -2.1485 -1.2087
H 0.7297 1.0815 1.8937
H 0.5055 0.8498 -2.7268
C -0.3157 0.5772 -2.0712
C 1.4543 1.4626 1.1823
C -0.1806 -2.0044 -0.3091
H 0.1977 -1.8131 1.8711
C 0.9406 1.5029 -0.2362
H 2.3461 0.8386 1.2280
C -1.7065 -0.2391 0.7228
F -1.6516 0.8544 1.4917
H -1.0068 -2.6821 -0.1633
C 0.5366 -1.4896 0.8995
F -2.6171 0.0010 -0.2278
N 0.1804 0.4514 -0.7034
O 1.2232 2.4228 -0.9813
F -2.1771 -1.2353 1.4826
C -0.3649 -0.5744 0.1210
H -0.7357 -0.3773 -2.3736
H -1.0825 1.3468 -2.1464
SMILES: CC(=O)N(C)C1(C(F)(F)F)CC1

21
C7H9FN2OSi
H -0.1039 1.5474 2.8892
N -2.1965 -0.4754 -2.2431
H 1.6793 -1.0791 2.4618
C -1.0633 -1.0092 -2.5803
H 2.5177 1.6014 1.0700
C 1.8666 1.3253 0.2391
N -0.5274 -2.3098 -4.7443
C -0.6650 1.2567 1.9997
C -0.6228 -0.1382 -0.6407
H 1.5249 2.2424 -0.2407
C 1.0376 -1.2845 1.6036
C -1.9131 0.0675 -1.0283
H 0.2068 -1.9026 1.9438
F -2.8490 0.7092 -0.3625
H -1.0465 2.1641 1.5316
H 2.4650 0.7686 -0.4830
C -0.7753 -1.7253 -3.7773
O -0.0695 -0.8587 -1.6888
H 1.6180 -1.8636 0.8847
H -1.5185 0.6601 2.3209
Si 0.4352 0.3034 0.8447
SMILES: C[Si](C)(C)c1oc(C#N)nc1F